**Bonds broken and formed (computed, gas phase, 298.15 K, bond dissociation enthalpies in kcal/mol, ±0.5 kcal/mol)**

C#CCNC(=O)CCC + ammonia (N) -> aminomethylacetylene (C#CCN) + CCCC(N)=O
Broken: C-N in C#CCNC(=O)CCC 82.6, N-H in ammonia (N) 107.2
Formed: C-N in aminomethylacetylene (C#CCN) 73.8, N-H in CCCC(N)=O 111.9
ΔH = 189.8 - 185.7 = 4.1 kcal/mol